## Bond lengths and angles of N#CCCC(=O)/C=C/c1ccccc1 (calculated, isolated molecules, atoms numbered as in the SMILES, hydrogens last)

| bond | length (Å) |
| --- | --- |
| N1#C2 | 1.156 |
| C2-C3 | 1.462 |
| C3-C4 | 1.525 |
| C4-C5 | 1.516 |
| C5=O6 | 1.218 |
| C5-C7 | 1.472 |
| C7=C8 | 1.343 |
| C8-C9 | 1.463 |
| C9:C10 | 1.400 |
| C10:C11 | 1.386 |
| C11:C12 | 1.394 |
| C12:C13 | 1.389 |
| C13:C14 | 1.390 |
| C14:C9 | 1.398 |

| angle | value (degrees) |
| --- | --- |
| N1-C2-C3 | 178.3 |
| C2-C3-C4 | 110.8 |
| C3-C4-C5 | 110.9 |
| C4-C5-O6 | 120.5 |
| C4-C5-C7 | 119.3 |
| O6-C5-C7 | 120.2 |
| C5-C7-C8 | 124.0 |
| C7-C8-C9 | 126.5 |
| C8-C9-C10 | 122.8 |
| C8-C9-C14 | 118.6 |
| C10-C9-C14 | 118.6 |
| C9-C10-C11 | 120.5 |
| C10-C11-C12 | 120.3 |
| C11-C12-C13 | 119.8 |